**Computed isomers (isolated molecules, 298.15 K)**

C14H17NO (±0.3 kcal/mol):

| isomer | enthalpy above the lowest of these (kcal/mol) |
| --- | --- |
| CC#CC/N=C(\Cc1ccc(C)cc1)OC | 0.0 |
| CC#CC/N=C(/Cc1ccc(C)cc1)OC | 4.2 |

C10H14N4S2 (±0.7 kcal/mol):

| isomer | enthalpy above the lowest of these (kcal/mol) |
| --- | --- |
| c1ncnc(S[C@]23CCC[C@H]2NCSC3)n1 | 0.0 |
| c1ncnc(CS[C@H]2CN[C@@H]3CCS[C@@H]32)n1 | 1.1 |

C7H12N4O2 (±0.2 kcal/mol):

| isomer | enthalpy above the lowest of these (kcal/mol) |
| --- | --- |
| CN(C)[C@H]1CO[C@H](C(=O)N=[N+]=[N-])C1 | 0.0 |
| CN(C)[C@H]1CO[C@@H](C(=O)N=[N+]=[N-])C1 | 0.3 |

C5H12O4SSi (±0.5 kcal/mol):

| isomer | enthalpy above the lowest of these (kcal/mol) |
| --- | --- |
| CC(=O)CCO[SiH2]S(C)(=O)=O | 0.0 |
| CC(=O)O[C@H](C[SiH3])S(C)(=O)=O | 17.7 |

C8H11N (±0.19 kcal/mol):

| isomer | enthalpy above the lowest of these (kcal/mol) |
| --- | --- |
| C=C[C@H]1CC[C@@H]1CC#N | 0.0 |
| C=C[C@H]1CC[C@H]1CC#N | 1.9 |

C15H13NO2 (±0.8 kcal/mol):

| isomer | enthalpy above the lowest of these (kcal/mol) |
| --- | --- |
| CC(=O)c1cc(C(N)=O)cc(-c2ccccc2)c1 | 0.0 |
| N#Cc1ccc(C(O)(O)Cc2ccccc2)cc1 | 17.7 |
| CC(=O)c1ccc(CC(=O)c2cccnc2)cc1 | 23.2 |
| CC(=O)O[C@@H]1C=C[C@H](c2ccc(C#N)cc2)C=C1 | 36.9 |

C15H25NOS (±0.3 kcal/mol):

| isomer | enthalpy above the lowest of these (kcal/mol) |
| --- | --- |
| O=C(NC1CCCC1)[C@H]1CC[C@H]2CCCCS[C@@H]21 | 0.0 |
| O=C(NC1CCCC1)[C@H]1CC[C@@H]2CCCCS[C@@H]21 | 0.8 |
| O=C(NC1CCCC1)[C@H]1CC[C@@H]2CCCCS[C@H]21 | 2.0 |
| O=C(NC1CCCC1)[C@H]1CC[C@H]2CCCCS[C@H]21 | 3.1 |

C6H14N2O3 (±0.2 kcal/mol):

| isomer | enthalpy above the lowest of these (kcal/mol) |
| --- | --- |
| CO[C@]1(N)CCCO[C@H]1NO | 0.0 |
| CO[C@]1(N)CCCO[C@@H]1NO | 2.9 |